Bond lengths and angles, computed (isolated molecules, atoms numbered as in the SMILES, hydrogens last)

C=C/C=C(/C=O)C(=O)OC(C)=O

{"bond": "C1=C2", "length_angstrom": 1.341}
{"bond": "C2-C3", "length_angstrom": 1.446}
{"bond": "C3=C4", "length_angstrom": 1.352}
{"bond": "C4-C5", "length_angstrom": 1.475}
{"bond": "C5=O6", "length_angstrom": 1.210}
{"bond": "C4-C7", "length_angstrom": 1.489}
{"bond": "C7=O8", "length_angstrom": 1.196}
{"bond": "C7-O9", "length_angstrom": 1.374}
{"bond": "O9-C10", "length_angstrom": 1.378}
{"bond": "C10-C11", "length_angstrom": 1.490}
{"bond": "C10=O12", "length_angstrom": 1.196}

{"angle": "C1-C2-C3", "value_degrees": 120.5}
{"angle": "C2-C3-C4", "value_degrees": 128.2}
{"angle": "C3-C4-C5", "value_degrees": 116.7}
{"angle": "C3-C4-C7", "value_degrees": 121.6}
{"angle": "C5-C4-C7", "value_degrees": 121.7}
{"angle": "C4-C5-O6", "value_degrees": 125.9}
{"angle": "C4-C7-O8", "value_degrees": 123.9}
{"angle": "C4-C7-O9", "value_degrees": 117.3}
{"angle": "O8-C7-O9", "value_degrees": 118.6}
{"angle": "C7-O9-C10", "value_degrees": 119.7}
{"angle": "O9-C10-C11", "value_degrees": 110.3}
{"angle": "O9-C10-O12", "value_degrees": 122.2}
{"angle": "C11-C10-O12", "value_degrees": 127.5}

C=C/C=C(\C=O)C(=O)OC(C)=O

{"bond": "C1=C2", "length_angstrom": 1.342}
{"bond": "C2-C3", "length_angstrom": 1.445}
{"bond": "C3=C4", "length_angstrom": 1.356}
{"bond": "C4-C5", "length_angstrom": 1.485}
{"bond": "C5=O6", "length_angstrom": 1.212}
{"bond": "C4-C7", "length_angstrom": 1.481}
{"bond": "C7=O8", "length_angstrom": 1.204}
{"bond": "C7-O9", "length_angstrom": 1.363}
{"bond": "O9-C10", "length_angstrom": 1.403}
{"bond": "C10-C11", "length_angstrom": 1.497}
{"bond": "C10=O12", "length_angstrom": 1.190}

{"angle": "C1-C2-C3", "value_degrees": 119.7}
{"angle": "C2-C3-C4", "value_degrees": 127.4}
{"angle": "C3-C4-C5", "value_degrees": 125.0}
{"angle": "C3-C4-C7", "value_degrees": 120.6}
{"angle": "C5-C4-C7", "value_degrees": 114.4}
{"angle": "C4-C5-O6", "value_degrees": 124.6}
{"angle": "C4-C7-O8", "value_degrees": 124.1}
{"angle": "C4-C7-O9", "value_degrees": 112.5}
{"angle": "O8-C7-O9", "value_degrees": 123.4}
{"angle": "C7-O9-C10", "value_degrees": 121.8}
{"angle": "O9-C10-C11", "value_degrees": 117.5}
{"angle": "O9-C10-O12", "value_degrees": 116.7}
{"angle": "C11-C10-O12", "value_degrees": 125.6}